Calculated conformers of c1cnc2cc(Oc3cccc4cc[nH]c34)ccc2c1 (isolated molecules, atoms numbered as in the SMILES, hydrogens last, ±0.4 kJ/mol):

conformer  shape                               energy above the lowest (kJ/mol)
1          C5-C6-O7-C8 -11°; C6-O7-C8-C9 116°  0.00
2          C5-C6-O7-C8 147°; C6-O7-C8-C9 127°  2.27
3          C5-C6-O7-C8 17°; C6-O7-C8-C9 59°    3.00
4          C5-C6-O7-C8 144°; C6-O7-C8-C9 -42°  3.73